**Effects of one substituent (calculated, isolated molecules, 298.15 K, machine-learned potential, ±2 kJ/mol)**

Addition of bromine to the C=C bond with BrBr

substituent,molecule,product,reaction enthalpy (kJ/mol)
H,FC(F)(F)C1=CC1,FC(F)(F)C1(Br)CC1Br,-202
hydroxymethyl,OCC1C=C1C(F)(F)F,OCC1C(Br)C1(Br)C(F)(F)F,-200
cyclopropyl,FC(F)(F)C1=CC1C1CC1,FC(F)(F)C1(Br)C(Br)C1C1CC1,-199
phenyl,FC(F)(F)C1=CC1c1ccccc1,FC(F)(F)C1(Br)C(Br)C1c1ccccc1,-199
ethynyl,C#CC1C=C1C(F)(F)F,C#CC1C(Br)C1(Br)C(F)(F)F,-192
cyano,N#CC1C=C1C(F)(F)F,N#CC1C(Br)C1(Br)C(F)(F)F,-184
methoxycarbonyl,COC(=O)C1C=C1C(F)(F)F,COC(=O)C1C(Br)C1(Br)C(F)(F)F,-183
methoxy,COC1C=C1C(F)(F)F,COC1C(Br)C1(Br)C(F)(F)F,-175

Deprotonation enthalpy

substituent,molecule,product,deprotonation enthalpy (kJ/mol)
aminomethyl,CC(=O)CCC(Br)CN,CC(=O)[CH-]CC(Br)CN,1466
mercapto,CC(=O)CCC(S)Br,CC(=O)[CH-]CC(S)Br,1485
2-thienyl,CC(=O)CCC(Br)c1cccs1,CC(=O)[CH-]CC(Br)c1cccs1,1486
4-methoxyphenyl,COc1ccc(C(Br)CCC(C)=O)cc1,COc1ccc(C(Br)C[CH-]C(C)=O)cc1,1489
methyl,CC(=O)CCC(C)Br,CC(=O)[CH-]CC(C)Br,1494
H,CC(=O)CCCBr,CC(=O)[CH-]CCBr,1495

Proton affinity

substituent,molecule,product,proton affinity (kJ/mol)
fluoro,NC(C(=O)NCF)c1ccccc1,NC(C(=[OH+])NCF)c1ccccc1,909
chloro,NC(C(=O)NCCl)c1ccccc1,NC(C(=[OH+])NCCl)c1ccccc1,912
trifluoromethyl,NC(C(=O)NCC(F)(F)F)c1ccccc1,NC(C(=[OH+])NCC(F)(F)F)c1ccccc1,912
acetoxy,CC(=O)OCNC(=O)C(N)c1ccccc1,CC(=O)OCNC(=[OH+])C(N)c1ccccc1,913
methoxy,COCNC(=O)C(N)c1ccccc1,COCNC(=[OH+])C(N)c1ccccc1,928
ethynyl,C#CCNC(=O)C(N)c1ccccc1,C#CCNC(=[OH+])C(N)c1ccccc1,934
formyl,NC(C(=O)NCC=O)c1ccccc1,NC(C(=[OH+])NCC=O)c1ccccc1,935
methylthio,CSCNC(=O)C(N)c1ccccc1,CSCNC(=[OH+])C(N)c1ccccc1,936
carboxy,NC(C(=O)NCC(=O)O)c1ccccc1,NC(C(=[OH+])NCC(=O)O)c1ccccc1,938
methoxycarbonyl,COC(=O)CNC(=O)C(N)c1ccccc1,COC(=O)CNC(=[OH+])C(N)c1ccccc1,942
vinyl,C=CCNC(=O)C(N)c1ccccc1,C=CCNC(=[OH+])C(N)c1ccccc1,943
carbamoyl,NC(=O)CNC(=O)C(N)c1ccccc1,NC(=O)CNC(=[OH+])C(N)c1ccccc1,946
methyl,CCNC(=O)C(N)c1ccccc1,CCNC(=[OH+])C(N)c1ccccc1,947
acetyl,CC(=O)CNC(=O)C(N)c1ccccc1,CC(=O)CNC(=[OH+])C(N)c1ccccc1,948
amino,NCNC(=O)C(N)c1ccccc1,NCNC(=[OH+])C(N)c1ccccc1,949
ethyl,CCCNC(=O)C(N)c1ccccc1,CCCNC(=[OH+])C(N)c1ccccc1,951
phenyl,NC(C(=O)NCc1ccccc1)c1ccccc1,NC(C(=[OH+])NCc1ccccc1)c1ccccc1,951
tert-butyl,CC(C)(C)CNC(=O)C(N)c1ccccc1,CC(C)(C)CNC(=[OH+])C(N)c1ccccc1,951
hydroxymethyl,NC(C(=O)NCCO)c1ccccc1,NC(C(=[OH+])NCCO)c1ccccc1,953
cyclopropyl,NC(C(=O)NCC1CC1)c1ccccc1,NC(C(=[OH+])NCC1CC1)c1ccccc1,955